Calculated positions (nm), displacements from the relaxed shape (nm), forces (kJ/mol/nm, ±9) and work on the way back, half of force times distance (kJ/mol), a distorted molecule. Atoms in the order of the SMILES, hydrogens last

C/N=C(/CCC(=O)O)OC:

atom x y z dx dy dz Fx Fy Fz work
C1 0.1188 0.1321 -0.1932 0.0000 0.0000 0.0000 58 86 -134 0.0
N2 0.0502 0.0259 -0.1209 0.0000 0.0000 0.0000 -132 570 663 0.0
C3 0.0037 0.0529 -0.0058 0.0000 0.0000 0.0000 494 1899 261 0.0
C4 -0.0694 -0.0500 0.0758 0.0000 0.0000 0.0000 6 287 191 0.0
C5 -0.1019 -0.1797 0.0015 0.0000 0.0000 0.0000 17 9 -67 0.0
C6 0.0153 -0.2754 -0.0130 0.0000 0.0000 0.0000 -32 -73 55 0.0
O7 0.0204 -0.3802 0.0460 0.0000 0.0000 0.0000 1 60 -38 0.0
O8 0.1120 -0.2367 -0.0962 0.0000 0.0000 0.0000 26 87 -43 0.0
O9 0.0218 0.1893 0.0506 0.0016 0.0124 0.0052 295 -3860 -3142 31.9
C10 -0.0348 0.2089 0.1729 0.0000 0.0000 0.0000 -408 1065 1472 0.0
H11 0.1458 0.0952 -0.2917 0.0000 0.0000 0.0000 5 -4 -1 0.0
H12 0.2093 0.1629 -0.1408 0.0000 0.0000 0.0000 -20 -28 16 0.0
H13 0.0553 0.2200 -0.2040 0.0000 0.0000 0.0000 2 -38 20 0.0
H14 -0.1632 -0.0058 0.1098 0.0000 0.0000 0.0000 22 1 14 0.0
H15 -0.0117 -0.0716 0.1661 0.0000 0.0000 0.0000 -12 9 2 0.0
H16 -0.1411 -0.1555 -0.0973 0.0000 0.0000 0.0000 -9 -13 0 0.0
H17 -0.1780 -0.2336 0.0572 0.0000 0.0000 0.0000 13 29 6 0.0
H18 0.0920 -0.1447 -0.1263 0.0000 0.0000 0.0000 20 -128 15 0.0
H19 -0.1436 0.2074 0.1704 0.0000 0.0000 0.0000 -108 -21 45 0.0
H20 0.0016 0.1415 0.2501 0.0000 0.0000 0.0000 34 -79 49 0.0
H21 -0.0009 0.3096 0.1944 0.0000 0.0000 0.0000 -269 141 614 0.0

Sum of the work: 31.9 kJ/mol. Energy above the relaxed shape: 35.2 kJ/mol